Calculated electron affinities of radicals (isolated molecules, 298.15 K, ±0.5 kcal/mol):

radical	anion	electron affinity (kcal/mol)
SC1C[N]CCCO1	SC1C[N-]CCCO1	28.8
[S]C1CNCCCO1	[S-]C1CNCCCO1	53.0
[S]C1SCCCC1C=Nc1ncc[nH]1	[S-]C1SCCCC1C=Nc1ncc[nH]1	57.7
[S]C1Cc2n[nH]nc21	[S-]C1Cc2n[nH]nc21	58.2
SC1SCCCC1C=NC1=NC=C[N]1	SC1SCCCC1C=Nc1ncc[n-]1	66.0
[S]CC(Nc1nc(Cl)c(Cl)o1)Oc1ncno1	[S-]CC(Nc1nc(Cl)c(Cl)o1)Oc1ncno1	72.1
SCC([N]c1nc(Cl)c(Cl)o1)Oc1ncno1	SCC([N-]c1nc(Cl)c(Cl)o1)Oc1ncno1	74.7
SC1CC2=N[N]N=C21	SC1Cc2n[n-]nc21	81.5